**Conformers, calculated (isolated molecules, atoms numbered as in the SMILES, hydrogens last, from a machine-learned potential, ±0.004 eV)**

**CSCOC(=N)CNC(C)=O**

conformer,shape,ΔE (eV)
1,C1-S2-C3-O4 70°; S2-C3-O4-C5 179°; C3-O4-C5-N6 -2°; O4-C5-C7-N8 175°; C5-C7-N8-C9 97°,0.000
2,C1-S2-C3-O4 -71°; S2-C3-O4-C5 179°; C3-O4-C5-N6 0°; O4-C5-C7-N8 -101°; C5-C7-N8-C9 -81°,0.042
3,C1-S2-C3-O4 70°; S2-C3-O4-C5 176°; C3-O4-C5-N6 1°; O4-C5-C7-N8 -111°; C5-C7-N8-C9 -82°; hydrogen bond N6-H···O11 2.29 Å,0.054
4,C1-S2-C3-O4 -71°; S2-C3-O4-C5 -176°; C3-O4-C5-N6 -1°; O4-C5-C7-N8 -40°; C5-C7-N8-C9 -169°,0.057
5,C1-S2-C3-O4 71°; S2-C3-O4-C5 178°; C3-O4-C5-N6 1°; O4-C5-C7-N8 -178°; C5-C7-N8-C9 83°,0.088

**O=S(=O)(COc1nnsn1)Nc1ccccc1**

conformer,shape,ΔE (eV)
1,O1-S2-C4-O5 -62°; S2-C4-O5-C6 -118°; C4-O5-C6-N7 164°; O1-S2-N11-C12 166°; S2-N11-C12-C13 46°,0.000
2,O1-S2-C4-O5 173°; S2-C4-O5-C6 85°; C4-O5-C6-N7 28°; O1-S2-N11-C12 -58°; S2-N11-C12-C13 64°,0.041
3,O1-S2-C4-O5 138°; S2-C4-O5-C6 72°; C4-O5-C6-N7 1°; O1-S2-N11-C12 54°; S2-N11-C12-C13 119°,0.062
4,O1-S2-C4-O5 -174°; S2-C4-O5-C6 -87°; C4-O5-C6-N7 166°; O1-S2-N11-C12 177°; S2-N11-C12-C13 56°,0.104

**CS(=O)(=O)c1noc(/N=N/C2CCOCC2)n1**

conformer,shape,ΔE (eV)
1,C1-S2-C5-N6 1°; O7-C8-N9-N10 15°; N9-N10-C11-C12 127°; N10 on C11 equatorial,0.000
2,C1-S2-C5-N6 1°; O7-C8-N9-N10 168°; N9-N10-C11-C12 121°; N10 on C11 equatorial,0.007
3,C1-S2-C5-N6 2°; O7-C8-N9-N10 -159°; N9-N10-C11-C12 -120°; N10 on C11 equatorial,0.042
4,C1-S2-C5-N6 179°; O7-C8-N9-N10 0°; N9-N10-C11-C12 123°; N10 on C11 equatorial,0.049

**O=C(F)[C@]1(/C=C/c2cnn[nH]2)CC[C@](O)([C@H](O)OC(F)(F)F)CS1**

conformer,shape,ΔE (eV)
1,O1-C2-C4-C5 123°; C2-C4-C5-C6 -118°; C5-C6-C7-C8 -174°; C13-C14-O15-H33 -55°; C13-C14-C16-O17 175°; hydrogen bond O17-H···O15 2.24 Å,0.000
2,O1-C2-C4-C5 -112°; C2-C4-C5-C6 31°; C5-C6-C7-C8 7°; C13-C14-O15-H33 -68°; C13-C14-C16-O17 63°; C2 on C4 axial; C5 on C4 equatorial; O15 on C14 axial; C16 on C14 equatorial,0.006
3,O1-C2-C4-C5 112°; C2-C4-C5-C6 110°; C5-C6-C7-C8 -10°; C13-C14-O15-H33 -54°; C13-C14-C16-O17 175°; hydrogen bond O17-H···O15 2.22 Å,0.018
4,O1-C2-C4-C5 -119°; C2-C4-C5-C6 20°; C5-C6-C7-C8 172°; C13-C14-O15-H33 -179°; C13-C14-C16-O17 -60°; C2 on C4 axial; C5 on C4 equatorial; O15 on C14 axial; C16 on C14 equatorial,0.048
5,O1-C2-C4-C5 -4°; C2-C4-C5-C6 -127°; C5-C6-C7-C8 176°; C13-C14-O15-H33 86°; C13-C14-C16-O17 54°; C2 on C4 axial; C5 on C4 equatorial; O15 on C14 axial; C16 on C14 equatorial,0.048

**O=C(F)[C@]1(/C=C\c2cnn[nH]2)CC[C@](O)([C@@H](O)OC(F)(F)F)CS1**

conformer,shape,ΔE (eV)
1,O1-C2-C4-C5 -135°; C2-C4-C5-C6 -176°; C5-C6-C7-C8 170°; C13-C14-O15-H33 -179°; C13-C14-C16-O17 58°; C2 on C4 axial; C5 on C4 equatorial; O15 on C14 axial; C16 on C14 equatorial; hydrogen bond N11-H···O15 2.13 Å,0.000
2,O1-C2-C4-C5 144°; C2-C4-C5-C6 179°; C5-C6-C7-C8 166°; C13-C14-O15-H33 -67°; C13-C14-C16-O17 -61°; C2 on C4 axial; C5 on C4 equatorial; O15 on C14 axial; C16 on C14 equatorial; hydrogen bond N11-H···O15 2.02 Å,0.020
3,O1-C2-C4-C5 -2°; C2-C4-C5-C6 177°; C5-C6-C7-C8 176°; C13-C14-O15-H33 -162°; C13-C14-C16-O17 170°; C2 on C4 axial; C5 on C4 equatorial; O15 on C14 axial; C16 on C14 equatorial; hydrogen bond N11-H···O15 1.93 Å; hydrogen bond O15-H···O17 2.23 Å,0.068
4,O1-C2-C4-C5 124°; C2-C4-C5-C6 -66°; C5-C6-C7-C8 -166°; C13-C14-O15-H33 176°; C13-C14-C16-O17 63°; hydrogen bond N11-H···O1 2.05 Å; hydrogen bond O17-H···O15 2.21 Å,0.265
5,O1-C2-C4-C5 123°; C2-C4-C5-C6 -74°; C5-C6-C7-C8 29°; C13-C14-O15-H33 -75°; C13-C14-C16-O17 64°; C2 on C4 equatorial; C5 on C4 axial; O15 on C14 equatorial; C16 on C14 axial,0.280

**CCO[C@]1(NC(C)=O)CCC[C@H](/C=N/O)NCC1**

conformer,shape,ΔE (eV)
1,C1-C2-O3-C4 -169°; C2-O3-C4-N5 61°; O3-C4-N5-C6 58°; C4-N5-C6-C7 -177°; C11-C12-C13-N14 -126°; hydrogen bond N16-H···N14 2.15 Å,0.000
2,C1-C2-O3-C4 166°; C2-O3-C4-N5 -57°; O3-C4-N5-C6 -59°; C4-N5-C6-C7 -169°; C11-C12-C13-N14 -131°; hydrogen bond N5-H···N16 2.19 Å,0.053
3,C1-C2-O3-C4 166°; C2-O3-C4-N5 -56°; O3-C4-N5-C6 -58°; C4-N5-C6-C7 -167°; C11-C12-C13-N14 -14°; hydrogen bond N5-H···N16 2.22 Å,0.121
4,C1-C2-O3-C4 -167°; C2-O3-C4-N5 71°; O3-C4-N5-C6 -91°; C4-N5-C6-C7 172°; C11-C12-C13-N14 -133°,0.149
5,C1-C2-O3-C4 -166°; C2-O3-C4-N5 68°; O3-C4-N5-C6 -162°; C4-N5-C6-C7 -171°; C11-C12-C13-N14 -136°,0.153